Calculated reaction enthalpies from bond strengths (isolated molecules, 298.15 K, bond dissociation enthalpies in kcal/mol, machine-learned potential, ±0.6 kcal/mol)

C#CCC(CC(C)=O)OC(C)=O + BrBr → C#CCC(Br)CC(C)=O + CC(=O)OBr
Broken: C-O in C#CCC(CC(C)=O)OC(C)=O 90.4, Br-Br in BrBr 46.0
Formed: C-Br in C#CCC(Br)CC(C)=O 71.0, O-Br in CC(=O)OBr 42.5
ΔH = 136.4 - 113.5 = 22.9 kcal/mol